## Computed enthalpies of homolysis of CC(=O)CC1CN=NN1 (isolated molecules, 298.15 K, ±0.5 kcal/mol)

{"bond": "C-C", "radicals_formed": "methyl radical, [CH3] + O=[C]CC1CN=NN1", "enthalpy_of_homolysis_kcal_per_mol": 85.8}
{"bond": "C-C", "radicals_formed": "acetyl radical, C[C]=O + [CH2]C1CN=NN1", "enthalpy_of_homolysis_kcal_per_mol": 84.9}
{"bond": "C-C", "radicals_formed": "[CH2]C(C)=O + [CH]1CN=NN1", "enthalpy_of_homolysis_kcal_per_mol": 77.2}
{"bond": "C-H", "radicals_formed": "[CH2]C(=O)CC1CN=NN1 + hydrogen atom, [H]", "enthalpy_of_homolysis_kcal_per_mol": 96.4}
{"bond": "C-H", "radicals_formed": "CC(=O)[CH]C1CN=NN1 + hydrogen atom, [H]", "enthalpy_of_homolysis_kcal_per_mol": 93.9}
{"bond": "C-H", "radicals_formed": "CC(=O)C[C]1CN=NN1 + hydrogen atom, [H]", "enthalpy_of_homolysis_kcal_per_mol": 90.1}
{"bond": "C-H", "radicals_formed": "CC(=O)CC1[CH]N=NN1 + hydrogen atom, [H]", "enthalpy_of_homolysis_kcal_per_mol": 82.8}
{"bond": "N-H", "radicals_formed": "CC(=O)CC1CN=N[N]1 + hydrogen atom, [H]", "enthalpy_of_homolysis_kcal_per_mol": 93.4}